## Geometry (computed, isolated molecules, Å, at the energy minimum)

29
C8H13ClF3NO3
O -1.731 0.603 -0.170
F 1.470 -1.819 -3.145
H -0.607 2.362 -0.221
H -2.001 -0.871 3.336
O 1.572 1.685 0.617
Cl -0.493 1.085 -2.848
C 0.284 -0.398 0.926
F 2.274 0.079 -3.731
H -2.367 2.514 -0.435
H 2.130 1.153 0.046
H -1.662 -1.329 -1.802
C -1.578 2.000 0.108
H -0.874 -2.106 1.503
H -0.167 -2.163 -1.129
H 1.648 0.485 2.309
C 0.113 -0.040 -1.660
H -2.304 -0.207 1.875
F 3.325 -1.122 -2.298
N -1.580 -0.375 2.562
C 2.123 -0.748 -2.707
H 0.167 -1.472 2.770
H -1.693 2.176 1.177
C -0.515 -1.181 1.970
H 0.193 1.436 2.065
O 1.513 -0.153 -1.649
C -0.704 -1.244 -1.312
C -0.559 -0.123 -0.308
C 0.936 0.833 1.554
H 1.088 -1.061 0.595

Structure: CO[C@@]1([C@H](CN)CO)C[C@]1(Cl)OC(F)(F)F

44
C15H22ClN3O2S
H -1.131 0.311 -5.351
S -0.803 -0.985 4.685
N 2.887 0.457 4.734
H 2.702 1.285 5.283
C -0.170 1.255 0.283
H -0.585 1.365 3.239
H 1.725 -0.882 5.802
H 3.081 0.736 3.783
H -2.016 3.146 -0.433
H 1.161 1.296 2.922
C -1.018 0.840 -3.376
C -1.731 2.509 -1.258
H -0.271 -1.145 -6.684
H -3.036 3.466 -2.670
H -0.896 -0.772 0.286
N 0.461 0.158 4.551
C 0.288 0.715 3.213
H -2.412 1.993 -4.541
C 1.789 -0.464 4.800
H 0.896 1.051 0.167
C 0.115 -1.768 -5.880
N -0.701 0.036 -4.486
H 0.765 -2.648 0.998
H 0.042 -2.455 2.945
H 1.150 -2.024 -6.085
C 1.419 -1.808 0.756
H -0.274 2.135 0.919
H 1.986 -1.275 4.096
C -0.609 -1.584 2.971
H 1.164 -1.441 -0.240
H -1.590 -1.850 2.586
Cl -2.461 0.441 1.495
C 0.049 -0.419 2.196
H 0.303 -0.108 -1.990
H 2.448 -2.155 0.747
C -2.306 2.685 -2.514
C -0.785 0.051 0.991
O 1.352 -0.783 1.735
C -0.431 0.670 -2.125
C 0.045 -1.111 -4.522
C -1.957 1.857 -3.567
O 0.602 -1.591 -3.552
H -0.457 -2.693 -5.843
C -0.791 1.502 -1.064

Structure: CO[C@@]1([C@@H](Cl)Cc2cccc(NC(C)=O)c2)CSN(CN)C1